Interaction energies, computed (gas phase, molecules kept rigid in the shapes that they have in contact, zero with the same shapes far apart, ±0.4 kJ/mol)

N[C@@H]1CSCS1 and c1ccoc1, S···C:

distance (Å): energy (kJ/mol)
- 3.19: -7.2
- 3.39: -15.2
- 3.59: -17.1
- 3.79: -16.2
- 3.99: -14.1
- 4.29: -10.8
- 4.59: -7.9
- 5.09: -4.6
- 5.59: -2.7
- 6.59: -1.1
- 7.59: -0.5
- 9.59: -0.2

C=CC[C@@H](C)F and CBr, H···Br:

- 2.63: -10.8
- 2.83: -17.0
- 3.03: -18.5
- 3.23: -17.5
- 3.43: -15.6
- 3.73: -12.4
- 4.03: -9.5
- 4.53: -6.1
- 5.03: -3.9
- 6.03: -1.8
- 7.03: -1.0
- 9.03: -0.4

C=C=CCF and O=c1cc[nH]c(=O)[nH]1, F···H:

- 1.48: -9.7
- 1.68: -29.8
- 1.88: -34.0
- 2.08: -31.9
- 2.28: -27.7
- 2.58: -21.2
- 2.88: -16.0
- 3.38: -10.2
- 3.88: -6.7
- 4.88: -3.4
- 5.88: -2.0
- 7.88: -0.9

C/C=C/F and CCO, C···O:

- 3.02: -8.9
- 3.22: -16.2
- 3.42: -17.9
- 3.62: -16.9
- 3.82: -14.9
- 4.12: -11.6
- 4.42: -8.7
- 4.92: -5.4
- 5.42: -3.5
- 6.42: -1.6
- 7.42: -0.9
- 9.42: -0.4

CC=C=CN and C#C, N···H:

- 1.90: -7.8
- 2.10: -15.1
- 2.30: -16.7
- 2.50: -15.8
- 2.70: -14.0
- 3.00: -11.0
- 3.30: -8.4
- 3.80: -5.3
- 4.30: -3.4
- 5.30: -1.5
- 6.30: -0.7
- 8.30: -0.2

O[C@@H]1COCO1 and F, O···H:

- 1.24: -1.6
- 1.44: -39.3
- 1.64: -47.0
- 1.84: -43.1
- 2.04: -35.4
- 2.34: -23.7
- 2.64: -14.4
- 3.14: -5.1
- 3.64: -0.9
- 4.64: 1.1
- 5.64: 0.9
- 7.64: 0.3